**Computed vibrations (gas phase, harmonic)**

C#C[C@H]1C[C@@H](C(C)=O)C[C@H](N(O)[Si](C)(C)C)C[C@@H]1N(C)C, C16H30N2O2Si

Harmonic vibrations (cm^-1): 24, 34, 45, 51, 62, 81, 92, 103, 118, 126, 132, 136, 148, 152, 174, 177, 186, 199, 204, 212, 225, 237, 238, 245, 257, 270, 293, 312, 331, 352, 354, 372, 375, 429, 433, 461, 482, 530, 549, 565, 589, 613, 633, 637, 639, 651, 678, 693, 701, 707, 765, 773, 814, 846, 855, 863, 866, 871, 895, 919, 946, 964, 988, 1001, 1034, 1046, 1055, 1067, 1075, 1096, 1113, 1116, 1124, 1156, 1160, 1179, 1189, 1202, 1215, 1242, 1277, 1286, 1287, 1289, 1294, 1307, 1315, 1321, 1322, 1340, 1353, 1356, 1376, 1378, 1393, 1396, 1410, 1423, 1444, 1457, 1460, 1463, 1470, 1470, 1473, 1474, 1478, 1482, 1486, 1487, 1498, 1499, 1504, 1514, 1524, 1771, 2170, 2933, 2947, 3006, 3019, 3026, 3028, 3029, 3031, 3039, 3040, 3043, 3051, 3059, 3066, 3079, 3087, 3089, 3099, 3106, 3109, 3112, 3114, 3115, 3115, 3116, 3120, 3125, 3160, 3464, 3805
Zero-point energy: 1155 kJ/mol
Entropy at 298.15 K (vibrations below 60 cm^-1 counted as 60): 723.2 J/(mol K)
Rotational constants (GHz): 0.359, 0.199, 0.144

Cc1sncc1CNN, C5H9N3S

Harmonic vibrations (cm^-1): 67, 91, 100, 160, 212, 251, 281, 333, 383, 472, 522, 566, 630, 720, 741, 801, 829, 900, 907, 933, 975, 1053, 1069, 1129, 1178, 1204, 1253, 1293, 1317, 1359, 1376, 1414, 1459, 1476, 1490, 1506, 1512, 1589, 1664, 3042, 3058, 3114, 3115, 3135, 3177, 3443, 3459, 3580
Zero-point energy: 385 kJ/mol
Entropy at 298.15 K (vibrations below 60 cm^-1 counted as 60): 401.0 J/(mol K)
Rotational constants (GHz): 2.370, 1.046, 0.849